# Computed enthalpies of isomers of C6H11ClFNO2 (gas phase, 298.15 K, ±0.2 kcal/mol)

isomer: ΔH relative to the lowest isomer listed (kcal/mol)
- CN(O)C[C@H]1C[C@](F)(Cl)CO1: 0.9
- CN(O)C[C@H]1C[C@@](F)(Cl)CO1: 0.0